Computed forces (±0.9 kJ/mol/Å), one bond to hydrogen stretched or pressed. Atoms in the order of the SMILES, hydrogens last

molecule	bond	relaxed length (Å)	length (Å)	force on H, away from its neighbour (kJ/mol/Å)	energy above the relaxed shape (kJ/mol)
CO[C@](O)(CC(=O)O)[C@@H]1CO1	O8–H18	0.967	1.257	-545.5	109.3